Computed tautomers (isolated molecules, 298.15 K, ±0.4 kcal/mol)

tautomer A: tautomer B | ΔH (A to B) (kcal/mol) | ΔG (A to B) (kcal/mol)
C=C1N=CC=C(CC)N1: CCc1ccnc(C)n1 | -24.3 | -24.7
CC=C1C=CNC(C)=N1: CCc1ccnc(C)n1 | -17.7 | -17.3
C=C1N=C(CC)C=CN1: CCc1ccnc(C)n1 | -24.0 | -24.3
O=NCC1CCSCS1: ON=CC1CCSCS1 | -15.2 | -14.7
C=CN(C)CC=C(O)O: C=CN(C)CCC(=O)O | -20.3 | -20.7
COC(O)=CC(O)=CO: COC(=O)CC(=O)CO | -28.5 | -28.3
COC(=O)C=C(O)CO: COC(=O)CC(=O)CO | -0.2 | -0.6
COC(O)=CC(O)C=O: COC(=O)CC(=O)CO | -25.1 | -25.8
COC(=O)CC(O)=CO: COC(=O)CC(=O)CO | -5.6 | -5.8
COCOC(O)=CN: COCOC(=O)CN | -23.2 | -24.3
COCOC(O)C=N: COCOC(=O)CN | -19.8 | -21.1
CC(C#N)C=CO: CC(C#N)CC=O | -8.7 | -9.0
C=C(O)CC1CN=C1O: CC(=O)CC1CNC1=O | -28.3 | -29.4
CC(=O)CC1=C(O)NC1: CC(=O)CC1CNC1=O | -26.8 | -27.5
CC(O)=CC1=C(O)NC1: CC(=O)CC1CNC1=O | -34.9 | -35.9
CC(O)=CC1CNC1=O: CC(=O)CC1CNC1=O | -7.1 | -8.5
C=C(O)OC#CC: CC#COC(C)=O | -25.1 | -25.6